## Conformers, calculated (isolated molecules, atoms numbered as in the SMILES, hydrogens last, ±0.4 kJ/mol)

### C=CC[P@](C)[C@H]1CC[C@H]2C[C@H]([C@H](Br)Oc3c[nH]cc3C(N)=O)C[C@H]21

conformer	shape	relative energy (kJ/mol)
1	C1-C2-C3-P4 -120°; C2-C3-P4-C5 -175°; C3-P4-C6-C7 168°; C10-C11-C12-Br13 67°; C11-C12-O14-C15 -158°	0.00
2	C1-C2-C3-P4 -104°; C2-C3-P4-C5 56°; C3-P4-C6-C7 179°; C10-C11-C12-Br13 -59°; C11-C12-O14-C15 -160°	6.77
3	C1-C2-C3-P4 -102°; C2-C3-P4-C5 56°; C3-P4-C6-C7 178°; C10-C11-C12-Br13 67°; C11-C12-O14-C15 -159°	7.00
4	C1-C2-C3-P4 -102°; C2-C3-P4-C5 58°; C3-P4-C6-C7 180°; C10-C11-C12-Br13 70°; C11-C12-O14-C15 -174°	10.87
5	C1-C2-C3-P4 -116°; C2-C3-P4-C5 -176°; C3-P4-C6-C7 158°; C10-C11-C12-Br13 68°; C11-C12-O14-C15 -170°	20.12

### C=CC[P@](C)[C@@H]1CC[C@H]2C[C@H]([C@H](Br)Oc3c[nH]cc3C(N)=O)C[C@H]21

conformer	shape	relative energy (kJ/mol)
1	C1-C2-C3-P4 -106°; C2-C3-P4-C5 -67°; C3-P4-C6-C7 -69°; C10-C11-C12-Br13 67°; C11-C12-O14-C15 -160°	0.00
2	C1-C2-C3-P4 -103°; C2-C3-P4-C5 59°; C3-P4-C6-C7 -66°; C10-C11-C12-Br13 -59°; C11-C12-O14-C15 -160°	0.49
3	C1-C2-C3-P4 -104°; C2-C3-P4-C5 -64°; C3-P4-C6-C7 -70°; C10-C11-C12-Br13 -178°; C11-C12-O14-C15 -161°	1.85
4	C1-C2-C3-P4 -106°; C2-C3-P4-C5 -66°; C3-P4-C6-C7 -72°; C10-C11-C12-Br13 67°; C11-C12-O14-C15 -159°	3.59
5	C1-C2-C3-P4 -106°; C2-C3-P4-C5 -66°; C3-P4-C6-C7 -72°; C10-C11-C12-Br13 -59°; C11-C12-O14-C15 -161°	4.67

### C=CC[P@](C)[C@@H]1CC[C@@H]2C[C@H]([C@@H](Br)Oc3c[nH]cc3C(N)=O)C[C@H]21

conformer	shape	relative energy (kJ/mol)
1	C1-C2-C3-P4 -104°; C2-C3-P4-C5 -66°; C3-P4-C6-C7 -65°; C10-C11-C12-Br13 168°; C11-C12-O14-C15 164°	0.00
2	C1-C2-C3-P4 107°; C2-C3-P4-C5 48°; C3-P4-C6-C7 -69°; C10-C11-C12-Br13 -66°; C11-C12-O14-C15 162°	2.39
3	C1-C2-C3-P4 -127°; C2-C3-P4-C5 175°; C3-P4-C6-C7 177°; C10-C11-C12-Br13 58°; C11-C12-O14-C15 157°	5.87
4	C1-C2-C3-P4 -117°; C2-C3-P4-C5 175°; C3-P4-C6-C7 -85°; C10-C11-C12-Br13 -66°; C11-C12-O14-C15 170°	10.29
5	C1-C2-C3-P4 111°; C2-C3-P4-C5 -75°; C3-P4-C6-C7 -68°; C10-C11-C12-Br13 -177°; C11-C12-O14-C15 -48°	10.87

### C=CC[P@](C)[C@@H]1CC[C@@H]2C[C@@H]([C@H](Br)Oc3c[nH]cc3C(N)=O)C[C@H]21

conformer	shape	relative energy (kJ/mol)
1	C1-C2-C3-P4 -121°; C2-C3-P4-C5 -178°; C3-P4-C6-C7 -76°; C10-C11-C12-Br13 59°; C11-C12-O14-C15 -162°	0.00
2	C1-C2-C3-P4 113°; C2-C3-P4-C5 -75°; C3-P4-C6-C7 178°; C10-C11-C12-Br13 -176°; C11-C12-O14-C15 -162°	0.23
3	C1-C2-C3-P4 -104°; C2-C3-P4-C5 56°; C3-P4-C6-C7 -64°; C10-C11-C12-Br13 -177°; C11-C12-O14-C15 -169°	3.19
4	C1-C2-C3-P4 -104°; C2-C3-P4-C5 -66°; C3-P4-C6-C7 -174°; C10-C11-C12-Br13 58°; C11-C12-O14-C15 -163°	7.06
5	C1-C2-C3-P4 -103°; C2-C3-P4-C5 57°; C3-P4-C6-C7 -64°; C10-C11-C12-Br13 55°; C11-C12-O14-C15 -88°	10.15